## Calculated electron affinities of radicals (gas phase, 298.15 K, ±0.019 eV)

radical,anion,electron affinity (eV)
CN=C(C)CC[O],CN=C(C)CC[O-],2.151